# Computed conformers (gas phase, atoms numbered as in the SMILES, hydrogens last, ±0.4 kJ/mol)

## COC(=O)C1(F)CCSCC1

conformer: shape | ΔE (kJ/mol)
1: C1-O2-C3-O4 0°; O2-C3-C5-F6 0°; C3 on C5 equatorial; F6 on C5 axial | 0.0
2: C1-O2-C3-O4 0°; O2-C3-C5-F6 180°; C3 on C5 equatorial; F6 on C5 axial | 1.2
3: C1-O2-C3-O4 3°; O2-C3-C5-F6 63°; C3 on C5 axial; F6 on C5 equatorial | 3.1
4: C1-O2-C3-O4 0°; O2-C3-C5-F6 1°; C3 on C5 axial; F6 on C5 equatorial | 4.7
5: C1-O2-C3-O4 0°; O2-C3-C5-F6 -179°; C3 on C5 axial; F6 on C5 equatorial | 10.9

## CCc1ccccc1OC(C)=O

1: C1-C2-C3-C4 103°; C7-C8-O9-C10 99°; C8-O9-C10-C11 178° | 0.0
2: C1-C2-C3-C4 93°; C7-C8-O9-C10 -74°; C8-O9-C10-C11 -180° | 0.4
3: C1-C2-C3-C4 -5°; C7-C8-O9-C10 -100°; C8-O9-C10-C11 -178° | 2.0
4: C1-C2-C3-C4 -101°; C7-C8-O9-C10 -93°; C8-O9-C10-C11 3° | 14.2
5: C1-C2-C3-C4 5°; C7-C8-O9-C10 92°; C8-O9-C10-C11 -5° | 17.3

## C=C[C@@H](CCO)N/C=C/c1ccc(OC)cc1

1: C1-C2-C3-C4 -122°; C2-C3-C4-C5 -170°; C3-C4-C5-O6 -70°; C4-C5-O6-H26 50°; C2-C3-N7-C8 70° | 0.0
2: C1-C2-C3-C4 116°; C2-C3-C4-C5 -172°; C3-C4-C5-O6 -71°; C4-C5-O6-H26 53°; C2-C3-N7-C8 67° | 1.6
3: C1-C2-C3-C4 103°; C2-C3-C4-C5 -176°; C3-C4-C5-O6 -77°; C4-C5-O6-H26 177°; C2-C3-N7-C8 77°; hydrogen bond N7-H···O6 2.04 Å | 2.0
4: C1-C2-C3-C4 102°; C2-C3-C4-C5 51°; C3-C4-C5-O6 60°; C4-C5-O6-H26 180°; C2-C3-N7-C8 66°; hydrogen bond N7-H···O6 2.10 Å | 3.3
5: C1-C2-C3-C4 -6°; C2-C3-C4-C5 -175°; C3-C4-C5-O6 69°; C4-C5-O6-H26 -171°; C2-C3-N7-C8 125° | 6.7

## O=C(O)[C@@H]1C[C@@H](CO)CO1

1: O1-C2-O3-H11 179°; O1-C2-C4-C5 -56°; C5-C6-C7-O8 176°; C6-C7-O8-H18 178°; hydrogen bond O3-H···O10 1.89 Å | 0.0
2: O1-C2-O3-H11 -1°; O1-C2-C4-C5 95°; C5-C6-C7-O8 50°; C6-C7-O8-H18 44°; hydrogen bond O8-H···O10 2.11 Å | 2.0
3: O1-C2-O3-H11 179°; O1-C2-C4-C5 -56°; C5-C6-C7-O8 58°; C6-C7-O8-H18 -82°; hydrogen bond O3-H···O10 1.89 Å | 3.4
4: O1-C2-O3-H11 180°; O1-C2-C4-C5 -56°; C5-C6-C7-O8 -60°; C6-C7-O8-H18 -66°; hydrogen bond O3-H···O10 1.89 Å | 4.4
5: O1-C2-O3-H11 -1°; O1-C2-C4-C5 95°; C5-C6-C7-O8 -63°; C6-C7-O8-H18 178° | 6.9

## Cc1ccc(C[C@@H](N)C#N)cc1

1: C4-C5-C6-C7 93°; C5-C6-C7-N8 -59°; C6-C7-N8-H21 63° | 0.0
2: C4-C5-C6-C7 91°; C5-C6-C7-N8 173°; C6-C7-N8-H21 63° | 3.9
3: C4-C5-C6-C7 80°; C5-C6-C7-N8 64°; C6-C7-N8-H21 -179° | 5.7
4: C4-C5-C6-C7 90°; C5-C6-C7-N8 68°; C6-C7-N8-H21 68° | 8.1
5: C4-C5-C6-C7 95°; C5-C6-C7-N8 -56°; C6-C7-N8-H21 -62° | 8.4

## NC(=O)/C=N\C(=O)CCl

1: H10-N1-C2-O3 1°; N1-C2-C4-N5 -34°; C4-N5-C6-O7 81°; N5-C6-C8-Cl9 55°; hydrogen bond N1-H···O7 2.14 Å | 0.0
2: H10-N1-C2-O3 4°; N1-C2-C4-N5 -32°; C4-N5-C6-O7 79°; N5-C6-C8-Cl9 180°; hydrogen bond N1-H···O7 2.11 Å | 3.6
3: H10-N1-C2-O3 168°; N1-C2-C4-N5 -45°; C4-N5-C6-O7 -73°; N5-C6-C8-Cl9 -48° | 7.0
4: H10-N1-C2-O3 -171°; N1-C2-C4-N5 32°; C4-N5-C6-O7 -75°; N5-C6-C8-Cl9 77°; hydrogen bond N1-H···O7 2.08 Å | 9.4